Conformers (computed, isolated molecules, atoms numbered as in the SMILES, hydrogens last, ±0.1 kcal/mol):

**CS(=O)(=O)c1ncc(C(=O)O)cn1**

conformer	shape	relative energy (kcal/mol)
1	C1-S2-C5-N6 179°; C7-C8-C9-O10 179°; C8-C9-O11-H18 -180°	0.00
2	C1-S2-C5-N6 180°; C7-C8-C9-O10 0°; C8-C9-O11-H18 180°	0.14
3	C1-S2-C5-N6 0°; C7-C8-C9-O10 -17°; C8-C9-O11-H18 -7°	7.23

**Cc1ccc(CC(=O)O/N=C/Br)cc1**

conformer	shape	relative energy (kcal/mol)
1	C4-C5-C6-C7 -63°; C5-C6-C7-O8 102°; C6-C7-O9-N10 -5°; C7-O9-N10-C11 171°	0.00
2	C4-C5-C6-C7 116°; C5-C6-C7-O8 103°; C6-C7-O9-N10 -7°; C7-O9-N10-C11 169°	0.02
3	C4-C5-C6-C7 -106°; C5-C6-C7-O8 -92°; C6-C7-O9-N10 -174°; C7-O9-N10-C11 -178°	0.36

**N#Cc1cc(Cc2ccccc2)[nH]n1**

conformer	shape	relative energy (kcal/mol)
1	C4-C5-C6-C7 159°; C5-C6-C7-C8 -77°	0.00
2	C4-C5-C6-C7 -155°; C5-C6-C7-C8 -108°	0.04
3	C4-C5-C6-C7 -2°; C5-C6-C7-C8 97°	0.99

**CN[C@H](NO[C@H](O)[C@]12CCCCC[C@H]1CSCC2)Oc1ccco1**

conformer	shape	relative energy (kcal/mol)
1	C1-N2-C3-N4 -173°; N2-C3-N4-O5 -179°; C3-N4-O5-C6 -110°; N4-O5-C6-O7 -64°; O5-C6-O7-H32 59°; C6 on C8 axial; C9 on C8 equatorial; C13 on C14 axial	0.00
2	C1-N2-C3-N4 -173°; N2-C3-N4-O5 46°; C3-N4-O5-C6 -119°; N4-O5-C6-O7 -62°; O5-C6-O7-H32 67°; C6 on C8 axial; C9 on C8 equatorial; C13 on C14 axial	1.40
3	C1-N2-C3-N4 -62°; N2-C3-N4-O5 -43°; C3-N4-O5-C6 -112°; N4-O5-C6-O7 -60°; O5-C6-O7-H32 61°; C6 on C8 axial; C9 on C8 equatorial; C13 on C14 axial	1.86
4	C1-N2-C3-N4 -66°; N2-C3-N4-O5 -70°; C3-N4-O5-C6 118°; N4-O5-C6-O7 -91°; O5-C6-O7-H32 -75°; C6 on C8 axial; C9 on C8 equatorial; C13 on C14 axial	4.06

**CN[C@H](NO[C@H](O)[C@]12CCCCC[C@@H]1CSCC2)Oc1ccco1**

conformer	shape	relative energy (kcal/mol)
1	C1-N2-C3-N4 -171°; N2-C3-N4-O5 70°; C3-N4-O5-C6 123°; N4-O5-C6-O7 -58°; O5-C6-O7-H32 67°	0.00
2	C1-N2-C3-N4 71°; N2-C3-N4-O5 159°; C3-N4-O5-C6 121°; N4-O5-C6-O7 -82°; O5-C6-O7-H32 50°; C6 on C8 axial; C9 on C8 equatorial; C13 on C14 equatorial	0.42
3	C1-N2-C3-N4 -179°; N2-C3-N4-O5 -56°; C3-N4-O5-C6 -128°; N4-O5-C6-O7 -74°; O5-C6-O7-H32 -87°	1.26
4	C1-N2-C3-N4 -177°; N2-C3-N4-O5 86°; C3-N4-O5-C6 -142°; N4-O5-C6-O7 -71°; O5-C6-O7-H32 -63°	1.42
5	C1-N2-C3-N4 58°; N2-C3-N4-O5 43°; C3-N4-O5-C6 122°; N4-O5-C6-O7 -57°; O5-C6-O7-H32 68°; C6 on C8 axial; C9 on C8 equatorial; C13 on C14 equatorial	3.39

**CN[C@H](NO[C@@H](O)[C@]12CCCCC[C@H]1CSCC2)Oc1ccco1**

conformer	shape	relative energy (kcal/mol)
1	C1-N2-C3-N4 179°; N2-C3-N4-O5 -44°; C3-N4-O5-C6 -100°; N4-O5-C6-O7 98°; O5-C6-O7-H32 -63°; C6 on C8 axial; C9 on C8 equatorial; C13 on C14 axial	0.00
2	C1-N2-C3-N4 58°; N2-C3-N4-O5 50°; C3-N4-O5-C6 116°; N4-O5-C6-O7 64°; O5-C6-O7-H32 -63°; C6 on C8 axial; C9 on C8 equatorial; C13 on C14 axial	2.05
3	C1-N2-C3-N4 -173°; N2-C3-N4-O5 62°; C3-N4-O5-C6 114°; N4-O5-C6-O7 64°; O5-C6-O7-H32 -61°; C6 on C8 axial; C9 on C8 equatorial; C13 on C14 axial	2.19
4	C1-N2-C3-N4 180°; N2-C3-N4-O5 -41°; C3-N4-O5-C6 -104°; N4-O5-C6-O7 92°; O5-C6-O7-H32 -59°; C6 on C8 axial; C9 on C8 equatorial; C13 on C14 axial	2.92
5	C1-N2-C3-N4 -176°; N2-C3-N4-O5 -175°; C3-N4-O5-C6 -138°; N4-O5-C6-O7 63°; O5-C6-O7-H32 -64°	3.64